Bond strengths of NS(=O)(=O)C1COCO1, computed (gas phase, 298.15 K, ±2 kJ/mol):

bond	radicals formed	bond dissociation enthalpy (kJ/mol)
N-S	[NH2] (amino radical) + O=[S](=O)C1COCO1	322
C-S	N[S](=O)=O + [CH]1COCO1	293
N-H	[NH]S(=O)(=O)C1COCO1 + [H] (hydrogen atom)	457
C-H	NS(=O)(=O)[C]1COCO1 + [H] (hydrogen atom)	405
C-H	NS(=O)(=O)C1[CH]OCO1 + [H] (hydrogen atom)	397
C-H	NS(=O)(=O)C1CO[CH]O1 + [H] (hydrogen atom)	404